Bond lengths and angles (calculated, gas phase, atoms numbered as in the SMILES, hydrogens last)

CC(C)c1nnc2cccnc2n1

bond: length (Å)
C1-C2: 1.527
C2-C3: 1.527
C2-C4: 1.502
C4:N5: 1.373
N5:N6: 1.297
N6:C7: 1.358
C7:C8: 1.413
C8:C9: 1.364
C9:C10: 1.421
C10:N11: 1.312
N11:C12: 1.360
C12:N13: 1.346
N13:C4: 1.315
C12:C7: 1.408
C1-H14: 1.089
C1-H15: 1.089
C1-H16: 1.090
C2-H17: 1.090
C3-H18: 1.089
C3-H19: 1.089
C3-H20: 1.090
C8-H21: 1.081
C9-H22: 1.080
C10-H23: 1.083

angle: value (degrees)
C1-C2-C3: 110.9
C1-C2-C4: 110.2
C3-C2-C4: 110.1
C2-C4-N5: 115.6
C2-C4-N13: 118.5
N5-C4-N13: 126.0
C4-N5-N6: 119.0
N5-N6-C7: 118.5
N6-C7-C8: 119.2
N6-C7-C12: 121.3
C8-C7-C12: 119.5
C7-C8-C9: 117.5
C8-C9-C10: 118.9
C9-C10-N11: 125.2

CC(C)c1nncc(Cc2nncc3nsnc23)n1

bond: length (Å)
C1-C2: 1.527
C2-C3: 1.528
C2-C4: 1.502
C4:N5: 1.330
N5:N6: 1.338
N6:C7: 1.320
C7:C8: 1.402
C8-C9: 1.507
C9-C10: 1.495
C10:N11: 1.306
N11:N12: 1.379
N12:C13: 1.304
C13:C14: 1.422
C14:N15: 1.343
N15:S16: 1.610
S16:N17: 1.611
N17:C18: 1.342
C8:N19: 1.317
N19:C4: 1.347
C18:C10: 1.426
C18:C14: 1.409
C1-H20: 1.089
C1-H21: 1.089
C1-H22: 1.090
C2-H23: 1.089
C3-H24: 1.089
C3-H25: 1.090
C3-H26: 1.091
C7-H27: 1.082
C9-H28: 1.092
C9-H29: 1.090
C13-H30: 1.081

angle: value (degrees)
C1-C2-C3: 110.9
C1-C2-C4: 110.3
C3-C2-C4: 109.9
C2-C4-N5: 117.6
C2-C4-N19: 116.8
N5-C4-N19: 125.5
C4-N5-N6: 118.4
N5-N6-C7: 118.6
N6-C7-C8: 121.9
C7-C8-C9: 121.5
C7-C8-N19: 119.6
C9-C8-N19: 118.9
C8-C9-C10: 111.8
C9-C10-N11: 118.0